## Bond dissociation enthalpies, calculated (isolated molecules, 298.15 K, ±0.5 kcal/mol)

### CCCC(O)C(O)Br

bond	radicals formed	bond dissociation enthalpy (kcal/mol)
C-C	methyl radical, [CH3] + [CH2]CC(O)C(O)Br	89.5
C-C	ethyl radical, [CH2]C + [CH2]C(O)C(O)Br	89.8
C-C	[CH2]CC + O[CH]C(O)Br	86.8
C-O	CCC[CH]C(O)Br + hydroxyl radical, [OH]	95.1
C-C	CCC[CH]O + O[CH]Br	88.4
C-O	CCCC(O)[CH]Br + hydroxyl radical, [OH]	100.1
C-Br	CCCC(O)[CH]O + bromine atom, [Br]	70.4
C-H	[CH2]CCC(O)C(O)Br + hydrogen atom, [H]	101.5
C-H	C[CH]CC(O)C(O)Br + hydrogen atom, [H]	98.7
C-H	CC[CH]C(O)C(O)Br + hydrogen atom, [H]	99.6
C-H	CCC[C](O)C(O)Br + hydrogen atom, [H]	88.5
O-H	CCCC([O])C(O)Br + hydrogen atom, [H]	108.2
C-H	CCCC(O)[C](O)Br + hydrogen atom, [H]	98.5
O-H	CCCC(O)C([O])Br + hydrogen atom, [H]	106.9

### CSC(C)CCC(C)C

bond	radicals formed	bond dissociation enthalpy (kcal/mol)
C-S	methyl radical, [CH3] + CC(C)CCC(C)[S]	73.4
C-S	C[S] + C[CH]CCC(C)C	71.7
C-C	CS[CH]CCC(C)C + methyl radical, [CH3]	82.3
C-C	C[CH]SC + [CH2]CC(C)C	81.6
C-C	[CH2]C(C)SC + [CH2]C(C)C	87.6
C-C	[CH2]CC(C)SC + isopropyl radical, C[CH]C	87.2
C-C	C[CH]CCC(C)SC + methyl radical, [CH3]	88.1
C-H	[CH2]SC(C)CCC(C)C + hydrogen atom, [H]	93.1
C-H	CS[C](C)CCC(C)C + hydrogen atom, [H]	92.3
C-H	[CH2]C(CCC(C)C)SC + hydrogen atom, [H]	100.5
C-H	CSC(C)[CH]CC(C)C + hydrogen atom, [H]	97.0
C-H	CSC(C)C[CH]C(C)C + hydrogen atom, [H]	98.9
C-H	CSC(C)CC[C](C)C + hydrogen atom, [H]	96.8
C-H	[CH2]C(C)CCC(C)SC + hydrogen atom, [H]	101.5

### C1=CC(C2CC2)C1

bond	radicals formed	bond dissociation enthalpy (kcal/mol)
C-C	[CH]1C=CC1 + [CH]1CC1	89.8
C-H	[C]1=CC(C2CC2)C1 + hydrogen atom, [H]	111.2
C-H	[C]1=CCC1C1CC1 + hydrogen atom, [H]	111.1
C-H	C1=C[C](C2CC2)C1 + hydrogen atom, [H]	87.2
C-H	C1=CC([C]2CC2)C1 + hydrogen atom, [H]	105.9
C-H	[CH]1CC1C1C=CC1 + hydrogen atom, [H]	108.7
C-H	[CH]1C=CC1C1CC1 + hydrogen atom, [H]	90.9